## Computed conformers (isolated molecules, atoms numbered as in the SMILES, hydrogens last, ±0.1 kcal/mol)

### CP(C)C(=O)CC(=O)c1ccc(F)cc1

conformer,shape,relative energy (kcal/mol)
1,C1-P2-C4-O5 -135°; P2-C4-C6-C7 51°; C4-C6-C7-O8 -107°; C6-C7-C9-C10 0°,0.00
2,C1-P2-C4-O5 25°; P2-C4-C6-C7 100°; C4-C6-C7-O8 -102°; C6-C7-C9-C10 177°,0.46
3,C1-P2-C4-O5 -131°; P2-C4-C6-C7 147°; C4-C6-C7-O8 -100°; C6-C7-C9-C10 -5°,2.39

### CO/C=C(/O)Cc1ccc(C#N)cc1

conformer,shape,relative energy (kcal/mol)
1,C1-O2-C3-C4 135°; C3-C4-O5-H19 -5°; C3-C4-C6-C7 102°; C4-C6-C7-C8 100°,0.00
2,C1-O2-C3-C4 132°; C3-C4-O5-H19 5°; C3-C4-C6-C7 -104°; C4-C6-C7-C8 -82°,0.39
3,C1-O2-C3-C4 -134°; C3-C4-O5-H19 -4°; C3-C4-C6-C7 109°; C4-C6-C7-C8 85°,0.41
4,C1-O2-C3-C4 -144°; C3-C4-O5-H19 140°; C3-C4-C6-C7 -115°; C4-C6-C7-C8 66°,0.47
5,C1-O2-C3-C4 170°; C3-C4-O5-H19 7°; C3-C4-C6-C7 -102°; C4-C6-C7-C8 83°,0.93

### O=C(Cc1ccc([N+](=O)[O-])cc1)C(=O)C[N+](=O)[O-]

conformer,shape,relative energy (kcal/mol)
1,O1-C2-C3-C4 108°; C2-C3-C4-C5 102°; C6-C7-N8-O9 180°; O1-C2-C13-O14 155°; C2-C13-C15-N16 -57°,0.00
2,O1-C2-C3-C4 90°; C2-C3-C4-C5 105°; C6-C7-N8-O9 0°; O1-C2-C13-O14 -165°; C2-C13-C15-N16 61°,0.60
3,O1-C2-C3-C4 87°; C2-C3-C4-C5 98°; C6-C7-N8-O9 0°; O1-C2-C13-O14 -164°; C2-C13-C15-N16 62°,0.61
4,O1-C2-C3-C4 -3°; C2-C3-C4-C5 78°; C6-C7-N8-O9 -179°; O1-C2-C13-O14 149°; C2-C13-C15-N16 -58°,0.61
5,O1-C2-C3-C4 99°; C2-C3-C4-C5 -79°; C6-C7-N8-O9 180°; O1-C2-C13-O14 171°; C2-C13-C15-N16 -179°,0.71